# Isomers, calculated (gas phase, 298.15 K)

## C11H11F2NO (±1 kJ/mol)

| isomer | ΔH relative to the lowest isomer listed (kJ/mol) |
| --- | --- |
| CC(=O)N/C=C\c1cccc(C(F)F)c1 | 0.0 |
| CC(=O)N/C=C/c1cccc(C(F)F)c1 | 0.9 |

## C10H11NO2 (±2 kJ/mol)

| isomer | ΔH relative to the lowest isomer listed (kJ/mol) |
| --- | --- |
| C=CN(Cc1ccccc1)C(=O)O | 0.0 |
| C=CCN(C(=O)O)c1ccccc1 | 20.8 |

## C11H9N9O2 (±1.3 kJ/mol)

| isomer | ΔH relative to the lowest isomer listed (kJ/mol) |
| --- | --- |
| C=C[C@H]1Nc2c1nnc([N+](=O)[O-])c2/N=C(/N)c1ncncn1 | 0.0 |
| C=C[C@H]1Nc2c1nnc([N+](=O)[O-])c2/N=C(\N)c1ncncn1 | 2.7 |

## C10H13NO4 (±3 kJ/mol)

| isomer | ΔH relative to the lowest isomer listed (kJ/mol) |
| --- | --- |
| COC(=O)[C@H]1CC[C@H](C#N)[C@H](C(=O)O)C1 | 0.0 |
| CC(=O)O[C@H]1C(=O)NC(=O)[C@@H]1C1CCC1 | 36.7 |
| COC(=O)CN(C)C(=O)Cc1ccco1 | 118.4 |
| CC[C@](O)(OC)c1ccc([N+](=O)[O-])cc1 | 348.5 |

## C7H11NO2S (±0.9 kJ/mol)

| isomer | ΔH relative to the lowest isomer listed (kJ/mol) |
| --- | --- |
| CSC/C=C/C(=O)CC(N)=O | 0.0 |
| CSC/C=C\C(=O)CC(N)=O | 6.4 |

## C11H9N5O2S (±3 kJ/mol)

| isomer | ΔH relative to the lowest isomer listed (kJ/mol) |
| --- | --- |
| O=S(=O)(Nc1ccc2cccnc2n1)c1cnc[nH]1 | 0.0 |
| Cc1ncnc2[nH]cc(S(=O)(=O)c3ccncn3)c12 | 43.1 |
| O=S(=O)(Nc1ccc2ccncc2c1)c1ncn[nH]1 | 59.4 |
| O=S(=O)(Nc1n[nH]c2ccncc12)c1ccccn1 | 88.8 |
| O=S(=O)(Nc1nnn[nH]1)c1cccc2ccccc12 | 120.1 |
| OCCc1ncc2c(Oc3nnns3)cccc2n1 | 165.3 |
| ON(CSc1ncnc2nonc12)c1ccccc1 | 427.4 |

## C13H21N3O2Si (±3 kJ/mol)

| isomer | ΔH relative to the lowest isomer listed (kJ/mol) |
| --- | --- |
| C[Si](C)(C)c1ncncc1C(=O)N[C@H]1CCCOC1 | 0.0 |
| CC(=O)c1cc(C(=O)NC2([Si](C)(C)C)CNC2)c[nH]1 | 52.4 |
| C[Si](C)(C)c1cc(CN)cnc1O[C@]12N[C@H]1CCO2 | 141.6 |

## C13H14O2 (±1 kJ/mol)

| isomer | ΔH relative to the lowest isomer listed (kJ/mol) |
| --- | --- |
| COC(=O)/C=C(/c1ccccc1)C1CC1 | 0.0 |
| COC(=O)/C=C(\c1ccccc1)C1CC1 | 5.5 |